## Computed conformers (isolated molecules, atoms numbered as in the SMILES, hydrogens last, machine-learned potential, ±0.4 kJ/mol)

### CN(CC(N)=O)C(=O)CF

conformer: shape | relative energy (kJ/mol)
1: C1-N2-C3-C4 84°; N2-C3-C4-N5 76°; C3-C4-N5-H16 -172°; C1-N2-C7-O8 -166°; N2-C7-C9-F10 42°; hydrogen bond N5-H···O8 2.06 Å | 0.0
2: C1-N2-C3-C4 86°; N2-C3-C4-N5 78°; C3-C4-N5-H16 -172°; C1-N2-C7-O8 -173°; N2-C7-C9-F10 -61°; hydrogen bond N5-H···O8 2.10 Å | 4.2
3: C1-N2-C3-C4 81°; N2-C3-C4-N5 77°; C3-C4-N5-H16 -173°; C1-N2-C7-O8 -167°; N2-C7-C9-F10 177°; hydrogen bond N5-H···O8 2.09 Å | 7.8

### CC[C@@H]1N[C@@H]1c1ccc(Cl)cc1

1: C1-C2-C3-N4 157°; N4-C5-C6-C7 -177° | 0.0
2: C1-C2-C3-N4 -80°; N4-C5-C6-C7 -176° | 1.0
3: C1-C2-C3-N4 -80°; N4-C5-C6-C7 9° | 1.1
4: C1-C2-C3-N4 -77°; N4-C5-C6-C7 30° | 12.3

### CC[C@@H]1N[C@H]1c1ccc(Cl)cc1

1: C1-C2-C3-N4 162°; N4-C5-C6-C7 15° | 0.0
2: C1-C2-C3-N4 -77°; N4-C5-C6-C7 -167° | 0.4
3: C1-C2-C3-N4 38°; N4-C5-C6-C7 -167° | 5.0
4: C1-C2-C3-N4 -79°; N4-C5-C6-C7 122° | 7.4

### C=CCc1cc(-c2ccc(F)cc2)on1

1: C1-C2-C3-C4 -119°; C2-C3-C4-C5 58°; C5-C6-C7-C8 -174° | 0.0
2: C1-C2-C3-C4 8°; C2-C3-C4-C5 70°; C5-C6-C7-C8 2° | 1.6
3: C1-C2-C3-C4 122°; C2-C3-C4-C5 63°; C5-C6-C7-C8 -175° | 3.7
4: C1-C2-C3-C4 -115°; C2-C3-C4-C5 -10°; C5-C6-C7-C8 -1° | 6.6